Reaction enthalpies from bond strengths (calculated, gas phase, 298.15 K, bond dissociation enthalpies in kJ/mol, ±2 kJ/mol)

N#CC(O)CB(O)O + CCl -> CB(O)O + N#CC(O)CCl: ΔH 2 kJ/mol
  broken: B-C in N#CC(O)CB(O)O 448, C-Cl in CCl 350
  formed: B-C in CB(O)O 441, C-Cl in N#CC(O)CCl 355